Distorted molecules, computed positions (Å) and forces (eV/Å, ±0.009). Atoms in the order of the SMILES, hydrogens last

# C=CC[C@@H](O)[C@H](O)CC1CC1

Energy above the relaxed shape: 0.303 eV

Positions:
C1 3.789 1.107 -2.193
C2 3.371 0.606 -1.031
C3 2.174 -0.313 -0.875
C4 0.989 0.442 -0.215
O5 0.637 1.561 -1.023
C6 -0.229 -0.391 -0.132
O7 -0.711 -0.775 -1.410
C8 -1.345 0.281 0.638
C9 -2.582 -0.592 0.874
C10 -3.481 -0.344 2.052
C11 -2.543 -1.562 2.016
H12 4.597 1.759 -2.271
H13 3.264 0.863 -3.112
H14 3.886 0.855 -0.115
H15 1.847 -0.719 -1.883
H16 2.381 -1.151 -0.258
H17 1.318 0.801 0.752
H18 1.405 2.002 -1.381
H19 0.070 -1.336 0.380
H20 -0.708 0.004 -1.943
H21 -1.649 1.201 0.111
H22 -0.961 0.590 1.661
H23 -3.011 -0.968 -0.038
H24 -3.248 0.485 2.678
H25 -4.546 -0.527 1.896
H26 -3.018 -2.494 1.911
H27 -1.717 -1.506 2.712

Forces:
C1 -1.420 -0.858 -0.077
C2 -0.448 -0.676 0.130
C3 -0.647 0.831 -1.515
C4 1.617 0.749 -1.574
O5 -0.741 0.177 0.004
C6 -0.926 -1.453 0.680
O7 0.274 -0.919 0.434
C8 -0.570 0.562 1.524
C9 1.086 0.040 -0.111
C10 -0.213 -0.845 -0.980
C11 -0.217 1.575 0.519
H12 1.220 0.928 -0.008
H13 0.081 -0.050 0.066
H14 0.127 0.126 0.083
H15 0.300 0.580 1.131
H16 0.485 -0.818 0.623
H17 -0.104 -0.079 0.486
H18 0.435 -0.116 0.072
H19 -0.382 0.487 -0.272
H20 0.016 0.897 -0.529
H21 0.216 -0.237 0.159
H22 -0.311 -0.201 -1.068
H23 -0.267 -0.003 -0.110
H24 0.199 0.342 0.442
H25 0.401 0.067 0.154
H26 -0.304 -0.962 -0.106
H27 0.090 -0.147 -0.159

# COCCC(O)(O)C(=O)OC

Energy above the relaxed shape: 11.152 eV

Positions:
C1 0.042 -3.398 -1.718
O2 -0.375 -2.099 -1.451
C3 0.852 -1.072 -1.591
C4 0.635 0.073 -1.042
C5 -0.072 0.410 0.252
O6 1.022 -0.187 0.877
O7 -1.183 -0.382 0.579
C8 -0.240 1.850 1.001
O9 -0.589 2.532 0.047
O10 -0.353 1.919 2.116
C11 -0.625 3.141 2.682
H12 -0.659 -3.910 -1.591
H13 0.732 -3.657 -0.950
H14 0.442 -3.688 -2.768
H15 1.101 -1.227 -2.666
H16 1.486 -1.466 -0.946
H17 -0.743 0.632 -1.592
H18 1.479 0.870 -1.158
H19 0.901 -0.209 1.931
H20 -1.089 -1.134 -0.099
H21 -1.896 3.618 2.264
H22 -0.770 2.986 3.711
H23 -0.160 3.922 2.026

Forces:
C1 10.266 6.299 -2.675
O2 1.256 3.025 -0.768
C3 -2.731 -9.474 -5.276
C4 -7.128 15.320 -0.861
C5 2.520 -3.084 4.528
O6 2.200 -1.397 7.244
O7 -0.005 -0.345 -2.265
C8 -0.793 -5.151 -20.612
O9 0.093 3.767 0.960
O10 -0.368 -0.392 14.586
C11 -4.973 3.808 -3.098
H12 -10.923 -7.777 1.801
H13 1.187 -0.550 0.257
H14 -0.298 1.185 1.428
H15 0.157 0.842 0.925
H16 3.790 -3.017 2.215
H17 3.173 -0.737 -0.417
H18 -1.693 -1.470 -0.293
H19 0.327 -0.069 -3.236
H20 -0.626 0.899 1.369
H21 3.217 -1.940 1.198
H22 0.797 0.641 1.138
H23 0.556 -0.386 1.851

# CC(=O)NC1=C[C@@H](S(C)(=O)=O)C1

Energy above the relaxed shape: 1.824 eV

Positions:
C1 -3.641 -0.344 -2.112
C2 -2.332 -0.541 -1.478
O3 -1.558 -1.388 -1.956
N4 -1.947 0.119 -0.357
C5 -0.694 -0.021 0.261
C6 0.328 -0.722 0.081
C7 1.047 -0.171 1.328
S8 2.493 0.805 1.006
C9 3.589 -0.254 0.332
O10 2.961 1.298 2.283
O11 2.064 1.904 -0.090
C12 -0.233 0.723 1.498
H13 -4.318 -0.961 -1.727
H14 -3.960 0.686 -1.766
H15 -3.617 -0.339 -3.218
H16 -2.574 0.827 -0.043
H17 0.676 -1.471 -0.691
H18 1.266 -0.873 2.154
H19 4.569 0.239 0.156
H20 3.792 -1.001 1.005
H21 3.236 -0.673 -0.631
H22 -0.836 0.426 2.424
H23 -0.070 1.755 1.405

Forces:
C1 1.330 5.233 -0.885
C2 2.851 -3.013 -1.367
O3 -0.659 0.877 0.445
N4 -0.161 0.429 0.095
C5 -5.681 3.819 0.757
C6 6.113 -4.478 -1.480
C7 -0.328 -0.540 -0.586
S8 -3.553 6.472 -2.286
C9 2.072 -0.061 -3.221
O10 0.193 -0.383 -0.509
O11 1.777 -4.366 3.941
C12 -1.110 -2.412 1.211
H13 -2.721 -2.855 1.299
H14 -0.129 -0.844 -0.692
H15 0.238 -0.278 0.871
H16 0.026 0.411 0.466
H17 -0.703 1.045 1.147
H18 -0.045 0.387 -0.405
H19 -0.827 0.119 0.056
H20 0.247 -1.970 1.686
H21 0.023 0.366 0.632
H22 0.902 0.680 -1.106
H23 0.144 1.361 -0.068

# C=CCO[C@@H](C=C)[S@@](C)=O

Energy above the relaxed shape: 1.415 eV

Positions:
C1 1.445 2.035 -2.218
C2 0.600 0.870 -2.296
C3 0.837 -0.293 -1.453
O4 -0.181 -0.523 -0.541
C5 -0.241 0.299 0.587
C6 -1.668 0.479 1.105
C7 -2.637 -0.191 0.531
S8 0.860 -0.265 2.060
C9 0.294 -1.823 2.059
O10 2.236 -0.289 1.396
H11 1.131 2.923 -2.868
H12 2.372 2.056 -1.680
H13 -0.370 1.024 -2.871
H14 0.871 -1.186 -2.095
H15 1.828 -0.154 -0.944
H16 0.169 1.343 0.326
H17 -1.751 1.127 1.940
H18 -3.770 -0.080 0.916
H19 -2.542 -0.845 -0.369
H20 0.935 -2.360 2.874
H21 -0.758 -1.884 2.363
H22 0.344 -2.319 1.109

Forces:
C1 -3.548 -2.136 -1.970
C2 0.943 5.423 -0.517
C3 2.298 -0.618 -0.492
O4 -1.247 -0.453 1.897
C5 -0.090 2.194 0.045
C6 2.256 -0.765 -1.086
C7 -4.493 -0.694 -0.218
S8 1.910 3.271 -2.767
C9 -0.369 -4.085 2.324
O10 -1.173 -0.101 1.175
H11 0.738 -1.300 1.136
H12 0.194 -0.042 0.245
H13 1.367 -0.589 0.752
H14 0.078 0.058 0.405
H15 -0.877 -0.404 -0.386
H16 -0.259 -1.431 0.503
H17 -0.347 0.392 0.590
H18 2.782 -0.212 -0.834
H19 0.288 0.729 1.057
H20 -1.171 0.603 -1.575
H21 0.226 0.280 0.211
H22 0.493 -0.121 -0.492